**Vibrations (computed, isolated molecules, harmonic)**

C#CCc1nccc(S)n1, C7H6N2S

Frequencies (harmonic, cm-1): 18, 82, 167, 208, 223, 288, 311, 378, 396, 429, 451, 584, 644, 658, 680, 716, 808, 840, 897, 922, 953, 970, 1006, 1006, 1119, 1187, 1211, 1236, 1292, 1354, 1418, 1467, 1470, 1592, 1610, 2181, 2713, 3070, 3128, 3183, 3216, 3466
Zero-point energy: 70.8 kcal/mol
Entropy at 298.15 K (vibrations below 60 cm^-1 counted as 60): 400.4 J/(mol K)
Rotational constants (GHz): 1.931, 0.761, 0.597

NC(=O)CC=C=CBr, C5H6BrNO

Frequencies (harmonic, cm-1): 32, 38, 65, 118, 137, 227, 299, 406, 439, 506, 543, 603, 670, 684, 708, 860, 880, 948, 1036, 1101, 1147, 1202, 1234, 1274, 1380, 1444, 1463, 1629, 1772, 2022, 3037, 3106, 3171, 3221, 3612, 3755
Zero-point energy: 64.0 kcal/mol
Entropy at 298.15 K (vibrations below 60 cm^-1 counted as 60): 416.4 J/(mol K)
Rotational constants (GHz): 6.082, 0.359, 0.351